# Heart of single atoms of C and H, C10H10, computed

Start (Å):
H 0.01 1.03 -0.13
C 0.36 1.90 -0.06
H 1.27 2.40 -0.10
C 2.29 2.36 0.07
H 3.04 1.65 0.01
C 3.32 0.71 -0.05
H 2.91 -0.22 0.04
C 2.37 -1.12 0.02
H 1.70 -1.68 -0.03
C 0.74 -2.40 -0.04
H 0.18 -3.01 -0.01
C -0.86 -2.25 -0.04
H -1.60 -1.61 -0.01
C -2.36 -0.84 0.07
H -3.06 -0.24 0.04
C -3.28 0.80 0.06
H -3.04 1.76 -0.00
C -2.35 2.45 0.01
H -1.42 2.53 -0.09
C -0.46 1.90 0.03

Relaxed: C6H6 and 2 C2H2
Energy released: 78.6 eV, ±2%

* * *

# Heart of single atoms of S and Zn, Zn10S10

Start (Å):
S (-0.01, 2.09, 0.11); Zn (0.95, 3.88, 0.02); S (2.69, 4.91, -0.09); Zn (4.64, 4.87, -0.06); S (6.15, 3.56, -0.01); Zn (6.69, 1.64, 0.01); S (6.08, -0.37, 0.13); Zn (4.79, -1.96, -0.04); S (3.37, -3.36, -0.04); Zn (1.68, -4.61, -0.10); S (0.53, -6.16, -0.06); Zn (-1.79, -4.68, -0.02); S (-3.29, -3.30, -0.11); Zn (-4.82, -1.94, -0.05); S (-6.05, -0.31, 0.02); Zn (-6.64, 1.55, 0.01); S (-6.28, 3.42, 0.09); Zn (-4.62, 4.78, 0.07); S (-2.61, 4.98, 0.05); Zn (-0.91, 3.86, 0.01)

Relaxed: Zn10S10
Energy released: 14.5 eV, ±2%

* * *

# House of single atoms of Al and O, Al8O7

Start (Å):
Al (-2.03, 0.06, 0.04); O (-0.29, -0.03, 0.06); O (1.55, 0.06, -0.01); O (3.41, 0.04, -0.05); O (3.86, 1.25, -0.03); Al (3.79, 3.11, 0.00); Al (4.00, 4.87, -0.03); Al (2.77, 6.33, 0.14); O (1.54, 7.70, 0.03); Al (0.12, 8.91, -0.01); Al (-1.18, 7.98, -0.01); O (-2.41, 6.80, 0.06); Al (-3.72, 5.37, -0.08); Al (-4.05, 3.53, 0.04); O (-3.97, 1.87, -0.06)

Relaxed: Al8O7
Energy released: 39.1 eV, ±2%

Relaxed positions (Å):
Al (-0.02, 0.23, 0.55); O (-0.84, -1.15, 0.15); O (-0.01, 4.27, 0.75); O (1.30, 1.46, 0.20); O (0.84, 1.38, 1.73); Al (-0.13, 2.62, 0.71); Al (2.58, 4.84, -1.22); Al (2.48, 7.06, 0.14); O (2.54, 8.68, 0.56); Al (2.55, 10.38, 0.68); Al (0.05, 5.40, -0.55); O (-1.42, 5.76, -1.30); Al (-2.81, 5.85, -2.27); Al (-2.41, -0.37, -0.28); O (-1.30, 1.44, 0.27)

* * *

# Pair of linked rings of single atoms of N, N24

Start (Å):
N 2.42 0.05 0.11
N 2.03 1.00 -0.02
N 1.09 2.02 -0.07
N 0.05 2.40 -0.02
N -1.31 2.17 -0.01
N -2.12 1.07 0.10
N -2.24 -0.07 0.03
N -2.06 -1.35 -0.03
N -1.27 -2.14 0.06
N -0.04 -2.41 -0.00
N 1.25 -2.07 -0.07
N 2.14 -1.06 0.11
N 4.86 -0.11 -0.03
N 4.51 0.06 1.25
N 3.69 -0.04 2.07
N 2.49 0.00 2.29
N 1.26 0.09 2.08
N 0.36 0.02 1.22
N 0.17 0.03 0.06
N 0.49 0.05 -1.12
N 1.23 0.09 -2.08
N 2.49 -0.05 -2.37
N 3.76 0.05 -2.07
N 4.47 0.06 -1.22

Relaxed: N6, 2 N3 and 6 N2 (nitrogen)
Energy released: 1217 kcal/mol, ±2%

Relaxed positions (Å):
N (2.67, -1.25, 0.85); N (3.10, 2.63, -0.53); N (2.76, 3.54, -0.02); N (-0.49, 2.44, -0.36); N (-0.91, 3.45, -0.32); N (-3.22, 0.67, -0.67); N (-3.33, -0.41, -1.14); N (-3.44, -1.49, -1.59); N (-0.32, -2.45, 0.19); N (-0.31, -3.04, -0.90); N (-0.29, -3.69, -1.83); N (3.12, -2.23, 0.66); N (5.22, 0.01, -0.82); N (5.44, 0.64, 2.74); N (4.60, 1.26, 2.38); N (2.00, -0.33, 4.15); N (1.59, 0.45, 4.80); N (-0.58, 0.22, 1.94); N (-0.54, -0.44, 1.02); N (-0.53, -1.04, -0.07); N (1.98, -0.29, -2.52); N (1.05, -0.59, -3.02); N (5.05, 1.21, -2.84); N (5.13, 0.61, -1.83)

Heated to 2200 K, 1.5 ps at each temperature: 2 N3 and 9 N2

* * *

# Spiral of single atoms of Be, Be29

Start (Å):
Be -0.37 0.84 0.00
Be -1.33 -0.01 -0.11
Be -1.01 -1.47 -0.10
Be 0.23 -1.97 0.05
Be 1.49 -1.77 0.03
Be 2.59 -0.89 -0.07
Be 2.83 0.50 -0.11
Be 2.36 1.91 0.03
Be 1.42 2.84 0.11
Be -0.08 3.49 0.04
Be -1.45 3.35 0.11
Be -2.64 2.69 -0.01
Be -3.55 1.55 0.07
Be -3.99 0.39 -0.07
Be -4.12 -1.08 -0.15
Be -3.68 -2.47 -0.07
Be -2.75 -3.68 -0.02
Be -1.49 -4.38 0.04
Be -0.31 -4.79 -0.08
Be 1.11 -4.72 -0.06
Be 2.57 -4.27 0.08
Be 3.66 -3.49 0.01
Be 4.57 -2.48 -0.03
Be 5.34 -1.15 0.05
Be 5.27 0.18 -0.04
Be 5.43 1.62 0.02
Be 4.97 2.91 0.11
Be 4.13 4.04 -0.07
Be 3.10 5.26 -0.00

Relaxed: Be29
Energy released: 11567 kJ/mol, ±2%

* * *

# Tree of single atoms of Cl, Na and O, Na2Cl6O4

Start (Å):
Cl (0.03, 0.07, -0.01); Cl (-0.01, 2.37, 0.02); Cl (-0.04, 4.68, -0.04); Cl (0.03, 7.05, -0.03); Cl (-0.09, 9.46, 0.02); Cl (-0.04, 11.81, -0.02); O (-5.06, 4.94, 0.04); O (-2.54, 4.25, 0.01); O (2.58, 4.19, -0.15); O (5.02, 5.01, -0.01); Na (-3.26, 9.12, 0.07); Na (3.37, 9.24, 0.01)

Relaxed: Na2Cl4O2, Cl2 and O2
Energy released: 15.1 eV, ±2%

Heated to 2200 K, 1.5 ps at each temperature: Na2Cl2, 2 Cl2 and 2 O2 (oxygen)